Effects of one substituent (calculated, gas phase, 298.15 K, ±0.5 kcal/mol)

Bond dissociation enthalpy

substituent: molecule, product, bond dissociation enthalpy (kcal/mol)
- chloro: NC(=O)C(N)C(=O)NCCl, [NH]C(=O)C(N)C(N)=O + [CH2]Cl, 96.8
- cyclopropyl: NC(=O)C(N)C(=O)NCC1CC1, [NH]C(=O)C(N)C(N)=O + [CH2]C1CC1, 96.4
- acetamido: CC(=O)NCNC(=O)C(N)C(N)=O, [CH2]NC(C)=O + [NH]C(=O)C(N)C(N)=O, 95.3
- acetyl: CC(=O)CNC(=O)C(N)C(N)=O, [CH2]C(C)=O + [NH]C(=O)C(N)C(N)=O, 93.1
- acetoxy: CC(=O)OCNC(=O)C(N)C(N)=O, [CH2]OC(C)=O + [NH]C(=O)C(N)C(N)=O, 98.9

Deprotonation enthalpy

substituent: molecule, product, deprotonation enthalpy (kcal/mol)
- bromo: CC(=O)COC(=O)CBr, CC(=O)[CH-]OC(=O)CBr, 355.3
- ethynyl: C#CCC(=O)OCC(C)=O, C#CCC(=O)O[CH-]C(C)=O, 354.3
- 4-(trifluoromethyl)phenyl: CC(=O)COC(=O)Cc1ccc(C(F)(F)F)cc1, CC(=O)[CH-]OC(=O)Cc1ccc(C(F)(F)F)cc1, 351.9
- hydroperoxy: CC(=O)COC(=O)COO, CC(=O)[CH-]OC(=O)COO, 345.9
- methoxycarbonyl: COC(=O)CC(=O)OCC(C)=O, COC(=O)CC(=O)O[CH-]C(C)=O, 356.9

Loss of water

substituent: molecule, product, reaction enthalpy (kcal/mol)
- H: CC(=O)C(C)(N)O, C=C(N)C(C)=O + O, 11.4
- cyanomethyl: CC(=O)C(N)(O)CCC#N, CC(=O)C(N)=CCC#N + O, 10.0
- 4-methoxyphenyl: COc1ccc(CC(N)(O)C(C)=O)cc1, COc1ccc(C=C(N)C(C)=O)cc1 + O, 6.4
- 4-cyanophenyl: CC(=O)C(N)(O)Cc1ccc(C#N)cc1, CC(=O)C(N)=Cc1ccc(C#N)cc1 + O, 6.5
- 4-pyridyl: CC(=O)C(N)(O)Cc1ccncc1, CC(=O)C(N)=Cc1ccncc1 + O, 6.6